Enthalpies of isomers, computed (isolated molecules, 298.15 K):

C10H7ClFNO (±0.03 eV)

isomer: enthalpy above the lowest of these (eV)
Fc1ccc(-c2cc(CCl)no2)cc1: 0.000
FCc1cc(-c2ccc(Cl)cc2)no1: 0.160

C11H15NO (±0.01 eV)

NC[C@@H]1C[C@@H]1[C@@H](O)c1ccccc1: 0.000
NC[C@@H]1C[C@H]1[C@H](O)c1ccccc1: 0.007
NC[C@@H]1C[C@H]1[C@@H](O)c1ccccc1: 0.028
NC[C@@H]1C[C@@H]1[C@H](O)c1ccccc1: 0.039